# Calculated deprotonation enthalpies (gas phase, 298.15 K, machine-learned potential, ±0.5 kcal/mol)

## CC(C)(C)c1cc(Br)n[nH]1

ion formed,atom,deprotonation enthalpy (kcal/mol)
CC(C)(C)c1cc(Br)n[n-]1,N,342.6

## CC(=O)OCCCCl

ion formed,atom,deprotonation enthalpy (kcal/mol)
[CH2-]C(=O)OCCCCl,C,366.9